Proton affinities of CC(C)(C)c1cc(C=O)cc([N+](=O)[O-])c1 (calculated, isolated molecules, 298.15 K, ±0.03 eV):

{"ion_formed": "CC(C)(C)c1cc(C=[OH+])cc([N+](=O)[O-])c1", "atom": "O", "proton_affinity_ev": 8.410}